Distorted molecules: calculated forces (eV/Å, ±0.009) and positions (Å); atoms in the order of the SMILES, hydrogens last

CC(=O)[C@@H]1CNC1=O

Energy above the relaxed shape: 3.723 eV

C1: force (-5.338, 0.346, -2.839); at (-0.063, 0.199, -2.115)
C2: force (-0.032, 1.854, 3.974); at (-0.387, 0.770, -0.840)
O3: force (0.476, -4.456, -0.888); at (-0.532, 2.021, -0.597)
C4: force (1.634, 4.563, 1.607); at (-0.458, -0.393, 0.243)
C5: force (0.385, 2.432, -2.700); at (-0.424, 0.155, 1.742)
N6: force (-3.322, 3.124, 5.671); at (0.962, -0.369, 1.824)
C7: force (-13.959, 6.726, 3.716); at (1.093, -0.912, 0.715)
O8: force (14.067, -9.877, -11.986); at (1.710, -1.385, 0.008)
H9: force (0.633, 0.563, -0.905); at (-0.025, 0.995, -2.816)
H10: force (2.553, 1.237, 1.046); at (-1.127, -0.361, -2.484)
H11: force (1.998, -1.586, 0.300); at (0.635, -0.537, -2.241)
H12: force (-1.205, -1.495, -0.193); at (-1.169, -1.079, -0.074)
H13: force (0.060, -0.691, 1.120); at (-1.239, -0.224, 2.310)
H14: force (-0.161, -2.350, -0.070); at (-0.410, 1.332, 1.773)
H15: force (2.209, -0.390, 2.146); at (1.391, -0.399, 2.676)

COC(=O)[C@@H](N)C(=O)NCC(N)=O

Energy above the relaxed shape: 1.669 eV

C1: force (0.972, 1.072, -0.196); at (3.400, 0.196, 1.775)
O2: force (-1.361, -0.668, 0.506); at (2.078, 0.516, 1.387)
C3: force (2.440, 0.472, -1.982); at (1.866, 1.064, 0.221)
O4: force (-2.068, -0.520, 1.175); at (2.807, 1.385, -0.523)
C5: force (2.436, 1.238, -1.214); at (0.379, 1.354, -0.119)
N6: force (0.660, -1.470, 0.537); at (0.396, 1.743, -1.541)
C7: force (1.875, -2.780, -5.951); at (-0.518, 0.218, 0.229)
O8: force (-2.496, -0.169, 6.258); at (-0.949, 0.038, 1.276)
N9: force (1.896, 4.777, -1.065); at (-0.598, -0.796, -0.770)
C10: force (0.555, 0.945, 6.072); at (-1.435, -1.904, -0.759)
C11: force (-3.831, 2.717, 2.999); at (-2.847, -1.669, -0.843)
N12: force (0.564, -2.235, -3.453); at (-3.407, -0.924, 0.289)
O13: force (-0.144, -0.391, -0.610); at (-3.561, -2.036, -1.737)
H14: force (-0.130, -0.081, 0.224); at (3.977, 1.124, 1.840)
H15: force (-0.534, -0.341, 0.010); at (3.957, -0.399, 1.051)
H16: force (0.128, -0.274, 0.056); at (3.297, -0.253, 2.749)
H17: force (-0.675, 0.478, 0.086); at (0.203, 2.147, 0.594)
H18: force (0.282, -0.501, 0.761); at (1.268, 2.119, -1.900)
H19: force (-1.895, 1.338, -0.203); at (-0.263, 2.413, -1.767)
H20: force (-0.097, -0.581, -0.090); at (-0.373, -0.331, -1.650)
H21: force (-0.660, -0.271, -1.323); at (-1.198, -2.330, 0.274)
H22: force (1.653, -3.414, -3.698); at (-1.230, -2.526, -1.480)
H23: force (-0.117, 0.186, 0.166); at (-4.387, -0.740, 0.221)
H24: force (0.549, 0.475, 0.934); at (-2.819, -0.569, 0.987)

c1ccc(O[C@@H]2O[C@@H]2c2ccco2)cc1

Energy above the relaxed shape: 11.204 eV

C1: force (1.581, 6.342, 13.192); at (0.304, -0.334, -4.318)
C2: force (-1.177, -4.116, -15.983); at (0.656, -1.234, -3.401)
C3: force (2.277, -1.844, 19.546); at (0.767, -1.108, -2.235)
C4: force (-1.945, 7.607, -3.510); at (0.507, -0.045, -1.464)
O5: force (1.728, -1.723, 0.057); at (0.437, 0.296, -0.139)
C6: force (-7.997, 4.148, 3.286); at (1.210, -0.659, 0.638)
O7: force (-2.989, -2.902, 3.665); at (0.590, -1.788, 0.769)
C8: force (4.559, -1.568, -3.758); at (0.741, -0.853, 2.118)
C9: force (-2.082, -2.320, -12.348); at (-0.325, -0.146, 2.760)
C10: force (-2.359, 1.257, -6.584); at (-1.437, 0.447, 2.331)
C11: force (3.139, -3.419, 3.037); at (-1.987, 1.163, 3.371)
C12: force (0.322, -1.076, -10.131); at (-1.244, 0.766, 4.533)
O13: force (2.550, 2.845, 18.702); at (-0.083, 0.154, 3.836)
C14: force (-0.525, 2.635, 5.020); at (0.206, 1.076, -2.392)
C15: force (-1.776, -0.758, 1.646); at (0.262, 1.005, -3.772)
H16: force (-1.381, -1.356, -14.302); at (0.208, -0.318, -5.179)
H17: force (0.384, -1.887, 0.089); at (0.800, -2.139, -3.908)
H18: force (0.350, -1.244, -1.736); at (0.959, -1.852, -1.430)
H19: force (8.471, -0.156, -2.798); at (2.048, -0.895, 0.312)
H20: force (-2.260, 0.186, -1.293); at (1.650, -1.168, 2.789)
H21: force (-0.113, -0.620, 2.421); at (-1.633, 0.579, 1.190)
H22: force (-3.296, 1.825, -0.057); at (-2.924, 1.484, 3.488)
H23: force (0.831, 1.975, 5.631); at (-1.443, 1.228, 5.358)
H24: force (1.444, -3.525, -2.615); at (-0.196, 2.261, -1.658)
H25: force (0.265, -0.303, -1.178); at (-0.070, 1.954, -4.166)

CC(C)(C)Cc1cccc([C@@H]2CO2)c1

Energy above the relaxed shape: 1.892 eV

C1: force (0.026, -0.036, 0.021); at (0.520, -0.640, 2.761)
C2: force (-0.016, -0.237, 0.241); at (-0.439, -1.276, 1.759)
C3: force (0.005, 0.011, 0.020); at (-1.457, -2.131, 2.511)
C4: force (0.014, 0.039, -0.049); at (0.347, -2.163, 0.797)
C5: force (-2.054, -1.380, 3.326); at (-1.222, -0.193, 0.987)
C6: force (2.086, -2.772, -11.296); at (-0.444, 0.803, 0.425)
C7: force (0.397, 2.953, 3.979); at (0.138, 1.917, 0.709)
C8: force (0.608, 0.105, -1.519); at (0.940, 2.761, -0.051)
C9: force (0.194, 0.918, 1.071); at (1.219, 2.452, -1.377)
C10: force (-1.069, -1.374, 0.549); at (0.681, 1.303, -1.949)
C11: force (-0.039, -0.058, -0.044); at (0.938, 1.001, -3.380)
C12: force (0.044, 0.011, -0.031); at (-0.152, 0.659, -4.298)
O13: force (0.001, 0.026, -0.008); at (0.732, -0.347, -3.806)
C14: force (-0.052, 1.265, 2.863); at (-0.115, 0.459, -1.178)
H15: force (0.000, -0.011, 0.015); at (1.279, -0.041, 2.260)
H16: force (-0.006, 0.004, 0.004); at (-0.016, 0.003, 3.462)
H17: force (-0.029, 0.018, -0.026); at (1.029, -1.415, 3.337)
H18: force (-0.023, -0.014, -0.016); at (-2.148, -2.613, 1.819)
H19: force (0.023, -0.007, -0.016); at (-2.041, -1.523, 3.205)
H20: force (0.000, -0.016, -0.013); at (-0.955, -2.910, 3.085)
H21: force (-0.001, 0.007, -0.015); at (1.097, -1.591, 0.251)
H22: force (-0.003, 0.001, -0.001); at (-0.314, -2.635, 0.068)
H23: force (-0.006, 0.004, 0.014); at (0.858, -2.953, 1.347)
H24: force (0.262, 0.335, -0.274); at (-1.941, -0.697, 0.336)
H25: force (-0.576, -0.575, 0.570); at (-1.802, 0.386, 1.712)
H26: force (0.371, 0.875, 0.414); at (-0.076, 2.163, 1.740)
H27: force (-0.053, -0.078, 0.032); at (1.346, 3.660, 0.391)
H28: force (-0.014, 0.015, 0.040); at (1.848, 3.105, -1.969)
H29: force (0.019, 0.004, -0.003); at (1.822, 1.466, -3.803)
H30: force (-0.018, 0.008, 0.026); at (-1.159, 0.613, -3.902)
H31: force (0.003, -0.004, -0.025); at (-0.057, 0.876, -5.354)
H32: force (-0.091, -0.037, 0.151); at (-0.509, -0.443, -1.629)

Cc1ccc(C[C@@H](O)[C@H](O)c2ccco2)cc1

Energy above the relaxed shape: 8.695 eV

C1: force (4.033, 5.190, -2.740); at (-1.317, -0.460, 5.206)
C2: force (-0.271, -2.482, 5.127); at (-0.964, -0.377, 3.587)
C3: force (-0.416, 1.444, -2.404); at (-1.037, 0.743, 2.865)
C4: force (1.018, -3.168, 3.857); at (-0.900, 0.624, 1.473)
C5: force (-0.982, 2.088, -7.402); at (-0.524, -0.648, 0.991)
C6: force (-0.211, 6.508, 3.993); at (-0.305, -0.725, -0.650)
C7: force (3.712, 0.476, -0.687); at (1.064, -0.206, -0.827)
O8: force (0.439, -0.026, -3.516); at (2.037, -1.020, -0.108)
C9: force (-6.464, 2.084, -0.513); at (1.574, -0.339, -2.285)
O10: force (1.591, 3.395, -4.696); at (2.789, -0.012, -2.546)
C11: force (9.053, 2.817, 4.837); at (0.645, 0.594, -3.209)
C12: force (-6.717, -10.021, 0.338); at (0.782, 1.943, -3.570)
C13: force (9.252, 23.415, -2.873); at (-0.335, 2.036, -4.331)
C14: force (-16.059, -20.084, -2.631); at (-1.001, 1.127, -4.363)
O15: force (-7.712, -3.185, -3.008); at (-0.329, 0.071, -3.672)
C16: force (-0.358, -0.127, 5.925); at (-0.410, -1.819, 1.599)
C17: force (-0.159, -4.288, -1.137); at (-0.593, -1.555, 3.036)
H18: force (0.046, -1.034, 0.308); at (-0.806, -1.232, 5.714)
H19: force (-1.497, -2.768, -0.695); at (-0.780, 0.604, 5.607)
H20: force (-1.946, -0.268, 0.518); at (-2.332, -0.312, 5.330)
H21: force (-0.265, 0.799, 0.198); at (-1.239, 1.671, 3.336)
H22: force (-0.079, 2.433, -2.421); at (-0.895, 1.487, 0.960)
H23: force (-0.560, -4.761, -1.755); at (-0.305, -1.670, -0.900)
H24: force (-0.320, -1.144, 0.525); at (-0.919, 0.010, -1.219)
H25: force (-1.049, -0.788, 0.152); at (1.317, 0.864, -0.575)
H26: force (-0.679, 0.250, 3.113); at (1.889, -0.987, 0.787)
H27: force (-0.738, -2.541, -0.558); at (1.369, -1.294, -2.616)
H28: force (4.101, -1.857, 4.847); at (3.293, -0.262, -1.884)
H29: force (9.575, 7.054, 2.150); at (1.514, 2.411, -3.392)
H30: force (-0.250, -3.157, 0.911); at (-0.489, 3.152, -4.808)
H31: force (3.564, 1.877, 1.409); at (-2.080, 0.673, -4.845)
H32: force (0.116, 0.874, -0.626); at (-0.253, -2.865, 1.319)
H33: force (0.234, 0.993, -0.542); at (-0.624, -2.467, 3.691)

CN(Cc1ccc(C#N)cc1)C(=O)CCO

Energy above the relaxed shape: 0.521 eV

C1: force (1.215, -0.094, 0.416); at (-2.184, 0.231, -0.267)
N2: force (-0.936, -0.029, 0.086); at (-0.915, 0.166, -1.007)
C3: force (0.446, -2.578, 1.523); at (-0.064, 1.372, -0.913)
C4: force (0.478, 0.144, -0.720); at (0.580, 1.460, 0.474)
C5: force (-0.670, 0.743, 0.529); at (1.511, 0.465, 0.862)
C6: force (-0.371, 0.569, 0.079); at (2.094, 0.559, 2.122)
C7: force (-0.748, -1.407, -3.732); at (1.803, 1.645, 3.018)
C8: force (0.787, 0.199, 2.210); at (2.415, 1.694, 4.243)
N9: force (0.135, -0.010, 0.090); at (2.895, 1.738, 5.296)
C10: force (-0.510, 0.662, -0.022); at (0.921, 2.610, 2.571)
C11: force (-0.142, -0.722, 0.159); at (0.328, 2.552, 1.301)
C12: force (-0.970, 2.552, 1.373); at (-0.447, -0.992, -1.612)
O13: force (1.874, -0.765, -1.078); at (0.663, -0.955, -2.071)
C14: force (-0.890, -0.554, -0.476); at (-1.334, -2.176, -1.643)
C15: force (1.195, 0.427, -0.348); at (-0.645, -3.346, -2.314)
O16: force (-2.198, -2.497, 0.670); at (-0.293, -3.032, -3.677)
H17: force (-0.019, 0.105, -0.012); at (-2.003, 0.087, 0.804)
H18: force (-0.078, 0.198, -0.230); at (-2.662, 1.192, -0.394)
H19: force (-0.563, -0.370, -0.333); at (-2.830, -0.553, -0.581)
H20: force (-1.194, 1.649, -0.337); at (-0.650, 2.204, -1.103)
H21: force (0.727, 0.012, -0.619); at (0.677, 1.264, -1.664)
H22: force (0.192, 0.068, 0.275); at (1.691, -0.354, 0.171)
H23: force (0.405, -0.367, 0.161); at (2.771, -0.197, 2.451)
H24: force (-0.036, 0.269, 0.031); at (0.668, 3.410, 3.245)
H25: force (0.354, 0.006, 0.303); at (-0.413, 3.279, 0.966)
H26: force (0.328, -0.023, -0.030); at (-2.274, -1.932, -2.162)
H27: force (0.046, -0.134, 0.392); at (-1.635, -2.441, -0.638)
H28: force (-0.039, -0.201, 0.020); at (-1.301, -4.202, -2.352)
H29: force (-0.758, -0.028, -0.567); at (0.278, -3.582, -1.720)
H30: force (1.936, 2.179, 0.187); at (0.301, -2.339, -3.621)